Enthalpies of isomers (computed, gas phase, 298.15 K):

C12H18Cl2N4O2S4 (±0.3 kcal/mol):

isomer	ΔH relative to the lowest isomer listed (kcal/mol)
NS(=O)(=O)[C@H]1[C@H](SCc2nnsn2)[C@@H]2CCSCC[C@@]2(Cl)C[C@H]1Cl	0.0
NS(=O)(=O)[C@H]1[C@H](SCc2nnsn2)[C@H]2CCSCC[C@@]2(Cl)C[C@H]1Cl	2.0
NS(=O)(=O)[C@H]1[C@H](SCc2nnsn2)[C@H]2CCSCC[C@]2(Cl)C[C@H]1Cl	3.2
NS(=O)(=O)[C@H]1[C@H](SCc2nnsn2)[C@@H]2CCSCC[C@]2(Cl)C[C@H]1Cl	4.2

C8H8N2O (±0.2 kcal/mol):

isomer	ΔH relative to the lowest isomer listed (kcal/mol)
NC(=O)/C=C/c1ccncc1	0.0
NC(=O)/C=C\c1ccncc1	4.1

C8H10F3NO3 (±0.7 kcal/mol):

isomer	ΔH relative to the lowest isomer listed (kcal/mol)
C=C[C@H](N/C=C\CC(=O)O)OC(F)(F)F	0.0
C=C[C@H](N/C=C\OC(F)(F)F)OC(C)=O	8.9
C=CO[C@H](/C=C/OC(F)(F)F)NC(C)=O	12.1
C=C[C@H](N/C=C\OC(F)(F)F)C(=O)OC	18.3

C15H19NO4S (±0.9 kcal/mol):

isomer	ΔH relative to the lowest isomer listed (kcal/mol)
NC(=O)[C@H]1O[C@H]2OCC[C@H]2[C@@](S)(CCc2ccccc2)O1	0.0
COC(=O)[C@H]1SCC[C@H]1Nc1cccc(O[C@H](C)C=O)c1	11.6

C7H9NO (±0.19 kcal/mol):

isomer	ΔH relative to the lowest isomer listed (kcal/mol)
C=C/C=C/C=N/[C@H]1CO1	0.0
C=C/C=C\C=N\[C@H]1CO1	1.9
C=C/C=C/C=N\[C@H]1CO1	3.9
C=C/C=C\C=N/[C@H]1CO1	6.5

C8H9ClF3N3O3 (±0.3 kcal/mol):

isomer	ΔH relative to the lowest isomer listed (kcal/mol)
CN(C)/C(=N/O)N(O)c1oc(C(F)(F)Cl)cc1F	0.0
CN(C)/C(=N\O)N(O)c1oc(C(F)(F)Cl)cc1F	1.9

C7H16O2Si (±0.5 kcal/mol):

isomer	ΔH relative to the lowest isomer listed (kcal/mol)
C[Si](C)(C)CCCC(=O)O	0.0
COC(=O)CC[Si](C)(C)C	10.3
CC(=O)C[C@H](O)[Si](C)(C)C	19.6
C[Si](C)(C)[C@H](CO)CC=O	26.5
COC[C@H](C=O)[Si](C)(C)C	33.8

C16H23F3N2O2 (±0.3 kcal/mol):

isomer	ΔH relative to the lowest isomer listed (kcal/mol)
CCc1cc2c(cc1OC)[C@H](C(F)(F)F)[C@@H](C)[C@H](NOC)[C@@H]2N	0.0
CCc1cc2c(cc1OC)[C@H](C(F)(F)F)[C@H](C)[C@@H](NOC)[C@@H]2N	2.7
CCc1cc2c(cc1OC)[C@H](C(F)(F)F)[C@H](C)[C@@H](NOC)[C@H]2N	3.0
CCc1cc2c(cc1OC)[C@H](C(F)(F)F)[C@H](C)[C@H](NOC)[C@@H]2N	4.2